## Spring of single atoms of O and P, P12O13, computed

Start (Å):
O (2.36, 0.00, -0.04); P (1.79, 1.36, 0.33); O (0.68, 2.19, 0.61); P (-0.73, 2.07, 0.85); O (-2.00, 1.21, 1.29); P (-2.27, -0.20, 1.50); O (-1.69, -1.53, 1.83); P (-0.44, -2.24, 2.04); O (1.02, -2.00, 2.43); P (1.97, -1.08, 2.76); O (2.27, 0.39, 3.06); P (1.59, 1.65, 3.32); O (0.29, 2.21, 3.58); P (-1.14, 1.96, 4.04); O (-2.05, 0.88, 4.21); P (-2.25, -0.54, 4.39); O (-1.42, -1.72, 4.86); P (-0.03, -2.40, 5.16); O (1.27, -1.93, 5.38); P (2.21, -0.57, 5.84); O (2.14, 0.79, 5.97); P (1.17, 1.95, 6.40); O (-0.09, 2.18, 6.71); P (-1.47, 1.66, 6.93); O (-2.33, 0.55, 7.31)

Relaxed: P12O13
Energy released: 43.3 eV, ±2%

Relaxed positions (Å):
O 1.72 0.57 0.76
P 1.44 2.19 0.69
O -0.17 2.35 0.36
P -1.67 1.93 0.85
O -1.40 0.34 1.18
P -2.49 -0.78 1.68
O -1.47 -2.04 1.90
P -0.02 -2.31 2.65
O 0.66 -0.83 2.55
P 2.12 -0.32 2.07
O 2.27 0.94 3.13
P 1.48 2.36 2.99
O -0.06 1.83 3.27
P -1.48 2.62 3.00
O -2.54 1.55 3.67
P -2.79 -0.06 3.83
O -1.33 -0.47 4.47
P -0.79 -2.01 4.75
O 0.66 -1.59 5.37
P 1.37 -2.20 6.74
O 2.21 -0.92 7.20
P 2.58 0.65 7.18
O 1.36 1.35 6.30
P -0.24 1.35 6.59
O -0.55 0.33 7.59